**Conformers of CCN(CC(=O)O)C(=O)O (calculated, gas phase, atoms numbered as in the SMILES, hydrogens last, machine-learned potential, ±0.4 kJ/mol)**

| conformer | shape | ΔE (kJ/mol) |
| --- | --- | --- |
| 1 | C1-C2-N3-C4 -75°; C2-N3-C4-C5 96°; N3-C4-C5-O6 -118°; C4-C5-O7-H18 0°; C2-N3-C8-O9 -171°; hydrogen bond O7-H···O9 1.78 Å | 0.0 |
| 2 | C1-C2-N3-C4 -83°; C2-N3-C4-C5 -102°; N3-C4-C5-O6 118°; C4-C5-O7-H18 0°; C2-N3-C8-O9 176°; hydrogen bond O7-H···O9 1.79 Å | 1.5 |
| 3 | C1-C2-N3-C4 -90°; C2-N3-C4-C5 -77°; N3-C4-C5-O6 1°; C4-C5-O7-H18 180°; C2-N3-C8-O9 177° | 1.7 |
| 4 | C1-C2-N3-C4 -93°; C2-N3-C4-C5 -80°; N3-C4-C5-O6 2°; C4-C5-O7-H18 179°; C2-N3-C8-O9 173° | 1.7 |
| 5 | C1-C2-N3-C4 78°; C2-N3-C4-C5 -95°; N3-C4-C5-O6 0°; C4-C5-O7-H18 179°; C2-N3-C8-O9 -6° | 3.1 |